Calculated positions (Å), a relaxed molecule. Atoms in no particular order

{"atoms": ["H", "H", "H", "C", "H", "H", "C", "O", "C", "O", "H", "O", "C", "O", "H", "H", "C", "H", "C", "O", "H"],
 "positions": [[1.659, 1.752, 3.089], [-1.332, -1.616, -2.635], [0.612, -1.698, -0.291], [2.136, 2.13, 2.187], [2.057, 3.213, 2.187], [-2.017, 0.648, -1.811], [-0.152, -2.16, -0.919], [-1.13, -2.805, -0.121], [-0.758, -1.119, -1.853], [-0.967, -0.077, 1.161], [3.175, 1.821, 2.164], [0.221, 2.178, 0.87], [-1.053, 0.43, 0.08], [-0.5, 1.641, -0.243], [-1.293, -2.234, 0.636], [0.05, -0.563, -2.33], [1.439, 1.547, 0.997], [0.332, -2.935, -1.512], [-1.709, -0.148, -1.137], [1.819, 0.68, 0.273], [-2.589, -0.685, -0.792]]}

SMILES: CC(=O)OOC(=O)CCCO